**Calculated geometry (gas phase, Å, at the energy minimum)**

CC(=O)[C@H]1CCC=C1c1ccc(C)cc1, C14H16O

31
C14H16O
C 1.519 0.545 -2.524
C 1.788 -0.694 -1.709
O 1.865 -1.789 -2.222
C 1.981 -0.520 -0.208
C 3.326 0.187 0.097
C 2.973 1.639 0.469
C 1.509 1.564 0.786
C 0.956 0.394 0.430
C -0.453 -0.002 0.559
C -1.384 0.801 1.235
C -2.710 0.422 1.337
C -3.168 -0.773 0.771
C -4.610 -1.175 0.901
C -2.247 -1.572 0.105
C -0.909 -1.198 0.002
H 2.220 1.340 -2.271
H 0.520 0.912 -2.289
H 1.583 0.305 -3.581
H 1.959 -1.525 0.215
H 4.027 0.120 -0.734
H 3.787 -0.309 0.949
H 3.154 2.332 -0.358
H 3.565 2.002 1.310
H 0.970 2.392 1.223
H -1.063 1.727 1.691
H -3.406 1.059 1.867
H -5.270 -0.380 0.555
H -4.821 -2.070 0.319
H -4.863 -1.382 1.941
H -2.573 -2.502 -0.342
H -0.225 -1.850 -0.523

Rotational constants (GHz): 1.164, 0.372, 0.310

N#CC[C@H]1COC(=O)[C@@H]1C(=O)O, C7H7NO4

19
C7H7NO4
N 0.160 1.589 2.889
C -0.435 0.776 2.320
C -1.146 -0.223 1.523
C -0.797 -0.104 0.041
C -1.134 1.248 -0.586
O -0.244 1.382 -1.716
C 0.814 0.581 -1.567
O 1.718 0.525 -2.360
C 0.684 -0.218 -0.287
C 1.210 -1.643 -0.363
O 0.713 -2.521 0.289
O 2.260 -1.840 -1.152
H -0.871 -1.217 1.872
H -2.218 -0.095 1.676
H -1.329 -0.897 -0.485
H -0.939 2.074 0.098
H -2.148 1.315 -0.966
H 1.288 0.306 0.463
H 2.415 -1.039 -1.690

Rotational constants (GHz): 1.248, 0.829, 0.613

O[C@H]1CCC[C@@H]1CCSc1cc(F)c2cc3c(cc2c1)CCCC3, C21H25FOS

49
C21H25FOS
O 4.800 2.048 0.625
C 4.530 1.339 -0.571
C 5.037 -0.103 -0.568
C 4.273 -0.792 -1.713
C 3.100 0.157 -2.060
C 3.053 1.182 -0.925
C 2.306 2.450 -1.299
C 2.246 3.534 -0.228
S 1.659 2.975 1.400
C 0.170 2.137 0.955
C -0.841 2.817 0.226
C -1.988 2.153 -0.082
F -2.946 2.786 -0.781
C -2.241 0.816 0.307
C -3.429 0.131 -0.016
C -3.633 -1.171 0.381
C -2.633 -1.835 1.144
C -1.467 -1.173 1.455
C -1.231 0.158 1.051
C -0.023 0.838 1.354
C -2.851 -3.241 1.653
C -3.940 -3.989 0.896
C -5.188 -3.121 0.807
C -4.895 -1.889 -0.037
H 4.124 1.806 1.267
H 5.027 1.904 -1.366
H 6.119 -0.161 -0.667
H 4.772 -0.544 0.396
H 3.913 -1.773 -1.409
H 4.912 -0.947 -2.581
H 2.153 -0.366 -2.180
H 3.301 0.677 -2.999
H 2.563 0.721 -0.059
H 2.775 2.891 -2.185
H 1.287 2.182 -1.590
H 3.239 3.924 -0.010
H 1.622 4.362 -0.564
H -0.717 3.847 -0.076
H -4.187 0.644 -0.593
H -0.703 -1.682 2.032
H 0.754 0.321 1.902
H -3.138 -3.183 2.708
H -1.907 -3.786 1.619
H -3.595 -4.227 -0.114
H -4.154 -4.934 1.395
H -5.488 -2.819 1.815
H -6.021 -3.676 0.376
H -4.783 -2.201 -1.080
H -5.732 -1.190 -0.013

Rotational constants (GHz): 0.363, 0.112, 0.097